## Electron affinities of radicals, calculated (isolated molecules, 298.15 K, machine-learned potential, ±3 kJ/mol)

| radical | anion | electron affinity (kJ/mol) |
| --- | --- | --- |
| [CH2]S(=O)(=O)c1cnc(SC(C)(C)COc2ccncn2)nc1 | [CH2-]S(=O)(=O)c1cnc(SC(C)(C)COc2ccncn2)nc1 | 272.2 |